# Computed conformers (gas phase, atoms numbered as in the SMILES, hydrogens last, from a machine-learned potential, ±0.4 kJ/mol)

## N#Cn1nnnc1C#C[C@H](N)Cl

conformer	shape	energy above the lowest (kJ/mol)
1	C9-C10-N11-H14 -58°	0.00
2	C9-C10-N11-H14 178°	1.00
3	C9-C10-N11-H14 72°	15.05
4	C9-C10-N11-H14 170°	19.87

## c1nc2c(n1C[C@]13CCCCS[C@H]1CNCC3)CCOC2

conformer	shape	energy above the lowest (kJ/mol)
1	C4-N5-C6-C7 94°; N5-C6-C7-C8 -64°; C6 on C7 equatorial; C8 on C7 axial; S12 on C13 equatorial	0.00
2	C4-N5-C6-C7 -93°; N5-C6-C7-C8 60°; C6 on C7 axial; C8 on C7 equatorial; S12 on C13 axial	0.36
3	C4-N5-C6-C7 92°; N5-C6-C7-C8 -57°	13.23
4	C4-N5-C6-C7 -93°; N5-C6-C7-C8 -172°	13.61
5	C4-N5-C6-C7 -97°; N5-C6-C7-C8 -56°	14.27

## C=CCC[P@H]C(=O)O

conformer	shape	energy above the lowest (kJ/mol)
1	C1-C2-C3-C4 -117°; C2-C3-C4-P5 67°; C3-C4-P5-C6 59°; C4-P5-C6-O7 34°; P5-C6-O8-H17 -175°	0.00
2	C1-C2-C3-C4 6°; C2-C3-C4-P5 73°; C3-C4-P5-C6 66°; C4-P5-C6-O7 30°; P5-C6-O8-H17 -176°	3.41
3	C1-C2-C3-C4 -114°; C2-C3-C4-P5 67°; C3-C4-P5-C6 52°; C4-P5-C6-O7 -137°; P5-C6-O8-H17 175°	4.00
4	C1-C2-C3-C4 -118°; C2-C3-C4-P5 179°; C3-C4-P5-C6 53°; C4-P5-C6-O7 -140°; P5-C6-O8-H17 174°	4.30
5	C1-C2-C3-C4 -117°; C2-C3-C4-P5 180°; C3-C4-P5-C6 174°; C4-P5-C6-O7 33°; P5-C6-O8-H17 -175°	5.47